**Electron affinities of radicals (computed, isolated molecules, 298.15 K, ±2 kJ/mol)**

radical	anion	electron affinity (kJ/mol)
[CH2]S(=O)CC(=O)NCOC(F)(F)F	[CH2-]S(=O)CC(=O)NCOC(F)(F)F	236.6
CS(=O)[CH]C(=O)NCOC(F)(F)F	CS(=O)[CH-]C(=O)NCOC(F)(F)F	285.8
CS(=O)CC(=O)[N]COC(F)(F)F	CS(=O)CC(=O)[N-]COC(F)(F)F	368.1